**Conformers of CS[C@]12S[C@H](OCF)NC[C@H]1CNC[C@H]2NN, calculated (gas phase, atoms numbered as in the SMILES, hydrogens last, machine-learned potential, ±0.1 kcal/mol)**

conformer: shape, ΔE (kcal/mol)
1: C1-S2-C3-S4 -35°; S4-C5-O6-C7 77°; C5-O6-C7-F8 72°; C14-C15-N16-N17 -141°; C15-N16-N17-H35 -26°; S2 on C3 axial; C15 on C3 equatorial; O6 on C5 axial; C12 on C11 axial; S2 on C3 equatorial; S4 on C3 axial; C10 on C11 equatorial; N16 on C15 equatorial, 0.00
2: C1-S2-C3-S4 -176°; S4-C5-O6-C7 -66°; C5-O6-C7-F8 -77°; C14-C15-N16-N17 -148°; C15-N16-N17-H35 152°, 1.58
3: C1-S2-C3-S4 179°; S4-C5-O6-C7 64°; C5-O6-C7-F8 -94°; C14-C15-N16-N17 -147°; C15-N16-N17-H35 34°; S2 on C3 axial; C15 on C3 equatorial; O6 on C5 axial; C12 on C11 axial; S2 on C3 equatorial; S4 on C3 axial; C10 on C11 equatorial; N16 on C15 equatorial, 2.48
4: C1-S2-C3-S4 -175°; S4-C5-O6-C7 -75°; C5-O6-C7-F8 -91°; C14-C15-N16-N17 -162°; C15-N16-N17-H35 -37°, 6.28
5: C1-S2-C3-S4 59°; S4-C5-O6-C7 61°; C5-O6-C7-F8 62°; C14-C15-N16-N17 50°; C15-N16-N17-H35 -146°, 6.80